## Calculated electron affinities of radicals (isolated molecules, 298.15 K, machine-learned potential, ±0.5 kcal/mol)

radical: anion; electron affinity (kcal/mol)
[O]N=CC1CCSCS1: [O-]N=CC1CCSCS1; 45.5
[C]#CCC(=N)OC: [C-]#CCC(=N)OC; 75.6
[C]#Cc1ccc(C)o1: [C-]#Cc1ccc(C)o1; 67.2